Acidities (computed, gas phase, 298.15 K, ±0.5 kcal/mol)

**CC(C)(CCN)C(F)(F)F**

ion formed,atom,deprotonation enthalpy (kcal/mol)
CC(C)(CC[NH-])C(F)(F)F,N,387.3

**O=C(CCO)COC(F)(F)F**

ion formed,atom,deprotonation enthalpy (kcal/mol)
O=C([CH-]OC(F)(F)F)CCO,C,343.8
O=C([CH-]CO)COC(F)(F)F,C,346.3
O=C(CC[O-])COC(F)(F)F,O,357.5